## Geometry, calculated (gas phase, Å, at the energy minimum)

24
C8H10O6
C 0.036 1.931 -0.360
H -1.681 -2.314 1.242
H 1.545 0.409 0.109
C 0.178 4.451 -1.834
H 0.280 3.657 -2.568
H -0.270 -1.789 2.147
H -1.382 -0.280 -0.512
O 1.084 2.795 -0.238
C -0.244 -3.827 1.567
C 0.501 0.548 -0.134
H -0.876 4.540 -1.586
O -0.651 -4.227 2.780
O -0.439 -2.643 -1.109
C 0.950 4.147 -0.589
C -0.593 -2.391 1.298
O -1.092 2.270 -0.590
C -0.349 -0.473 -0.245
C 0.032 -1.896 -0.005
O 0.330 -4.561 0.799
O 1.528 4.942 0.082
H -0.147 -3.549 -0.962
H -0.406 -5.158 2.862
H 0.544 5.393 -2.229
H 1.121 -1.974 0.075

Structure: CC(=O)OC(=O)/C=C/[C@H](O)CC(=O)O

36
C12H17N3O3S
H 3.033 4.611 0.671
H 2.110 -1.130 -1.222
H -3.175 0.367 0.098
C -2.247 0.255 -0.468
N 1.430 3.382 1.028
H 2.605 -1.422 0.430
H 3.674 -1.932 -0.916
H -0.247 -0.486 -0.083
C -1.221 -0.450 0.411
C 2.891 1.326 0.004
C -1.928 -2.672 -0.482
H -0.988 -2.793 -1.029
H -1.584 -0.615 -2.321
H -3.104 -2.565 -2.291
H -2.268 -3.672 -0.212
C 2.671 3.595 0.593
O 4.797 0.327 -0.945
H -0.775 2.709 1.756
C 3.667 0.155 -0.546
H -1.897 1.254 -0.727
H -3.252 -0.071 -2.343
C 2.978 -1.178 -0.564
C 3.470 2.584 0.076
C -2.503 -0.569 -1.728
O -2.129 0.822 2.529
H -2.587 -1.800 1.377
O 0.115 -0.229 2.636
H -3.912 -1.941 -0.863
C -2.949 -1.985 -1.381
S -0.898 0.456 1.903
C -1.669 -1.863 0.786
H 4.480 2.748 -0.262
N -0.307 1.911 1.352
N 1.642 1.087 0.407
H -0.911 -2.341 1.405
C 0.989 2.127 0.918

Structure: CC(=O)c1ccnc(NS(=O)(=O)C2CCCCC2)n1

21
C8H9NO3
C 0.242 -0.063 -0.701
C -1.808 -0.115 -1.442
C -3.263 -0.123 -1.669
O -3.585 -0.247 -2.962
C 1.467 0.004 0.132
C -1.116 -0.012 -0.282
O -4.064 -0.026 -0.775
C 1.617 1.168 1.143
H 0.630 -1.228 1.736
O -0.973 -0.219 -2.487
H 2.191 2.034 0.823
H 2.172 -1.886 1.158
H 0.643 1.497 1.503
C 1.607 -0.973 1.327
H 2.338 -0.057 -0.518
H 3.352 0.155 2.010
C 2.270 0.170 2.124
H -1.524 0.083 0.708
H -4.549 -0.240 -3.003
H 2.024 0.262 3.179
N 0.329 -0.185 -2.006

Structure: O=C(O)c1cc(C2CCC2)no1

41
C15H23N3
H 2.233 -0.266 3.100
C -0.961 -3.285 -1.496
C 0.264 -2.602 -2.088
H -1.259 -0.297 2.097
H 1.958 -0.222 0.533
H 0.324 -2.780 -3.163
H -0.603 -0.668 -2.395
C 0.228 -1.100 -1.825
C 0.126 3.062 -0.487
H -0.146 -3.452 0.479
C -1.031 -3.020 0.000
C -0.262 5.355 -0.954
H 1.165 -3.039 -1.650
C 1.233 -1.036 0.549
H -1.895 -3.517 0.445
H -1.863 -2.898 -1.980
H -0.931 -4.358 -1.690
H 0.532 1.572 -1.944
H 1.751 -1.923 0.184
H 0.698 -0.404 3.959
C 0.673 -1.271 1.973
H 0.996 -2.255 2.317
H 0.358 3.925 -2.445
H -2.077 -1.150 -0.008
C 0.027 -0.729 -0.351
H -0.298 6.201 -1.627
C 1.149 -0.236 2.981
H 0.871 0.765 2.648
C -0.239 3.409 0.819
H -0.266 2.657 1.595
C 0.105 4.088 -1.406
N -0.593 5.625 0.304
N -0.326 0.694 -0.178
H 1.142 -0.635 -2.201
N -0.582 4.635 1.200
C 0.528 1.659 -0.850
H -1.280 0.827 -0.498
C -1.104 -1.528 0.325
H 1.557 1.495 -0.521
H -1.342 -2.025 2.439
C -0.863 -1.271 1.812

Structure: C[C@H]1C[C@@H]2CCCC[C@]2(NCc2ccnnc2)C1

41
C15H22N2O2
H 0.588 2.183 4.006
N 2.545 1.920 4.578
H -1.436 -4.120 -0.525
C 3.789 1.682 4.157
N -1.485 -1.834 -3.939
H 1.305 0.289 0.006
H -1.944 -1.891 0.428
H -0.117 -0.807 -1.750
H -3.108 -0.440 -1.331
C 3.120 1.570 1.865
C -1.001 -0.724 -1.104
H -2.710 -3.928 -2.666
O 0.410 4.125 0.604
H -2.155 0.313 -2.610
C 0.663 1.871 1.303
H 4.550 1.637 4.925
C -0.822 0.528 -0.251
H -0.234 2.171 1.846
H -0.564 -1.996 -3.553
C -1.105 -2.000 -0.269
H -0.456 -3.391 -1.775
C -1.335 -3.228 -1.145
H 5.150 1.318 2.537
O 1.634 2.787 -0.710
C 0.430 0.524 0.617
H 0.688 4.754 -0.073
H -3.453 -1.649 -3.378
H -0.207 -2.139 0.334
C 0.960 2.941 0.276
C 1.592 1.984 3.647
H -3.456 -2.992 -1.378
C 4.124 1.503 2.820
H 0.360 -0.238 1.394
C -2.241 -0.578 -1.986
C 1.814 1.815 2.282
H -1.673 -2.609 -4.563
C -2.493 -1.790 -2.877
H 3.343 1.449 0.814
C -2.572 -3.058 -2.020
H -0.792 1.392 -0.920
H -1.705 0.654 0.385

Structure: N[C@H]1CCC[C@H](CC[C@H](C(=O)O)c2cccnc2)C1